**Bond strengths, calculated (isolated molecules, 298.15 K, some bonds left out, from a machine-learned potential, ±2 kJ/mol)**

C#CCNc1cccc(NC(C)=O)c1:

bond	radicals formed	bond dissociation enthalpy (kJ/mol)
C-N	C#C[CH2] + CC(=O)Nc1cccc([NH])c1	253.6
C-H	C#C[CH]Nc1cccc(NC(C)=O)c1 + hydrogen atom ([H])	333.6
C-N	C#CCNc1cccc([NH])c1 + acetyl radical (C[C]=O)	347.9
C-C	C#CCNc1cccc(N[C]=O)c1 + methyl radical ([CH3])	366.8
N-H	C#CC[N]c1cccc(NC(C)=O)c1 + hydrogen atom ([H])	375.7
N-H	C#CCNc1cccc([N]C(C)=O)c1 + hydrogen atom ([H])	400.1
C-H	C#CCNc1cccc(NC([CH2])=O)c1 + hydrogen atom ([H])	409.7
C-N	C#CC[NH] + CC(=O)Nc1c[c]ccc1	424.3
C-N	C#CCNc1c[c]ccc1 + CC([NH])=O	460.7
C-H	C#CCNc1[c]c(NC(C)=O)ccc1 + hydrogen atom ([H])	470.3
C-H	C#CCNc1c[c]cc(NC(C)=O)c1 + hydrogen atom ([H])	471.1
C-H	C#CCNc1[c]ccc(NC(C)=O)c1 + hydrogen atom ([H])	473.8
C-C	[C]#C + [CH2]Nc1cccc(NC(C)=O)c1	476.7
C-H	C#CCNc1cc[c]c(NC(C)=O)c1 + hydrogen atom ([H])	477.0
C-H	[C]#CCNc1cccc(NC(C)=O)c1 + hydrogen atom ([H])	554.3

CSC(NC(=O)c1ccccc1)S(C)(=O)=O:

bond	radicals formed	bond dissociation enthalpy (kJ/mol)
C-S	CS[CH]NC(=O)c1ccccc1 + C[S](=O)=O	254.1
C-S	C[S] + CS(=O)(=O)[CH]NC(=O)c1ccccc1	266.5
C-S	CSC(NC(=O)c1ccccc1)[S](=O)=O + methyl radical ([CH3])	294.6
C-S	methyl radical ([CH3]) + CS(=O)(=O)C([S])NC(=O)c1ccccc1	315.4
C-N	CS[CH]S(C)(=O)=O + [NH]C(=O)c1ccccc1	360.9
C-H	CS[C](NC(=O)c1ccccc1)S(C)(=O)=O + hydrogen atom ([H])	376.3
C-H	[CH2]SC(NC(=O)c1ccccc1)S(C)(=O)=O + hydrogen atom ([H])	396.7
C-N	CSC([NH])S(C)(=O)=O + O=[C]c1ccccc1	401.0
C-C	CSC(N[C]=O)S(C)(=O)=O + phenyl radical ([c]1ccccc1)	433.0
C-H	[CH2]S(=O)(=O)C(NC(=O)c1ccccc1)SC + hydrogen atom ([H])	437.3
N-H	CSC([N]C(=O)c1ccccc1)S(C)(=O)=O + hydrogen atom ([H])	444.5
C-H	CSC(NC(=O)c1[c]cccc1)S(C)(=O)=O + hydrogen atom ([H])	464.8
C-H	CSC(NC(=O)c1cc[c]cc1)S(C)(=O)=O + hydrogen atom ([H])	472.9
C-H	CSC(NC(=O)c1c[c]ccc1)S(C)(=O)=O + hydrogen atom ([H])	473.6

CN(C)C1CN(c2ccccc2)CCO1:

bond	radicals formed	bond dissociation enthalpy (kJ/mol)
C-N	methyl radical ([CH3]) + C[N]C1CN(c2ccccc2)CCO1	332.7
C-N	C[N]C + [CH]1CN(c2ccccc2)CCO1	342.1
C-H	CN(C)C1[CH]N(c2ccccc2)CCO1 + hydrogen atom ([H])	376.7
C-H	CN(C)C1CN(c2ccccc2)[CH]CO1 + hydrogen atom ([H])	382.2
C-H	[CH2]N(C)C1CN(c2ccccc2)CCO1 + hydrogen atom ([H])	392.8
C-H	CN(C)[C]1CN(c2ccccc2)CCO1 + hydrogen atom ([H])	394.5
C-N	CN(C)C1C[N]CCO1 + phenyl radical ([c]1ccccc1)	397.9
C-H	CN(C)C1CN(c2ccccc2)C[CH]O1 + hydrogen atom ([H])	405.1
C-H	CN(C)C1CN(c2[c]cccc2)CCO1 + hydrogen atom ([H])	465.5
C-H	CN(C)C1CN(c2c[c]ccc2)CCO1 + hydrogen atom ([H])	469.8
C-H	CN(C)C1CN(c2cc[c]cc2)CCO1 + hydrogen atom ([H])	474.7

COc1ccc(Cl)nc1:

bond	radicals formed	bond dissociation enthalpy (kJ/mol)
C-O	methyl radical ([CH3]) + [O]c1ccc(Cl)nc1	273.3
C-Cl	COc1cc[c]nc1 + chlorine atom ([Cl])	390.4
C-H	[CH2]Oc1ccc(Cl)nc1 + hydrogen atom ([H])	411.2
C-O	methoxy radical (C[O]) + Clc1cc[c]cn1	427.7
C-H	COc1[c]nc(Cl)cc1 + hydrogen atom ([H])	446.9
C-H	COc1[c]cc(Cl)nc1 + hydrogen atom ([H])	472.2
C-H	COc1c[c]c(Cl)nc1 + hydrogen atom ([H])	477.4

S=C(Nc1ccc(Cl)cc1)NC1CO1:

bond	radicals formed	bond dissociation enthalpy (kJ/mol)
C-N	S=[C]NC1CO1 + [NH]c1ccc(Cl)cc1	321.5
C-N	S=[C]Nc1ccc(Cl)cc1 + [NH]C1CO1	358.1
C-N	[NH]C(=S)Nc1ccc(Cl)cc1 + [CH]1CO1	365.4
N-H	S=C([N]c1ccc(Cl)cc1)NC1CO1 + hydrogen atom ([H])	375.5
C-N	[NH]C(=S)NC1CO1 + Clc1cc[c]cc1	395.5
N-H	S=C([N]C1CO1)Nc1ccc(Cl)cc1 + hydrogen atom ([H])	400.1
C-Cl	S=C(Nc1cc[c]cc1)NC1CO1 + chlorine atom ([Cl])	404.8
C-H	S=C(N[C]1CO1)Nc1ccc(Cl)cc1 + hydrogen atom ([H])	422.9
C-H	S=C(Nc1ccc(Cl)cc1)NC1[CH]O1 + hydrogen atom ([H])	430.3
C-H	S=C(Nc1[c]cc(Cl)cc1)NC1CO1 + hydrogen atom ([H])	467.1
C-H	S=C(Nc1c[c]c(Cl)cc1)NC1CO1 + hydrogen atom ([H])	479.5

CC(C)(C)c1nccc(F)c1C(N)=O:

bond	radicals formed	bond dissociation enthalpy (kJ/mol)
C-C	methyl radical ([CH3]) + C[C](C)c1nccc(F)c1C(N)=O	312.8
C-C	tert-butyl radical (C[C](C)C) + NC(=O)c1[c]nccc1F	384.6
C-C	CC(C)(C)c1[c]c(F)ccn1 + N[C]=O	395.9
C-N	CC(C)(C)c1nccc(F)c1[C]=O + amino radical ([NH2])	407.9
C-H	[CH2]C(C)(C)c1nccc(F)c1C(N)=O + hydrogen atom ([H])	420.3
C-H	CC(C)(C)c1n[c]cc(F)c1C(N)=O + hydrogen atom ([H])	447.0
N-H	CC(C)(C)c1nccc(F)c1C([NH])=O + hydrogen atom ([H])	473.6
C-H	CC(C)(C)c1nc[c]c(F)c1C(N)=O + hydrogen atom ([H])	484.9
C-F	CC(C)(C)c1ncc[c]c1C(N)=O + fluorine atom ([F])	521.2

O=C(O)C1CNCSC1:

bond	radicals formed	bond dissociation enthalpy (kJ/mol)
C-C	O=[C]O + [CH]1CNCSC1	384.3
C-H	O=C(O)[C]1CNCSC1 + hydrogen atom ([H])	384.8
C-H	O=C(O)C1CN[CH]SC1 + hydrogen atom ([H])	384.9
C-H	O=C(O)C1[CH]SCNC1 + hydrogen atom ([H])	398.0
N-H	O=C(O)C1C[N]CSC1 + hydrogen atom ([H])	407.6
C-O	O=[C]C1CNCSC1 + hydroxyl radical ([OH])	459.9
O-H	[O]C(=O)C1CNCSC1 + hydrogen atom ([H])	462.3

CC(C)c1cnc(N)cn1:

bond	radicals formed	bond dissociation enthalpy (kJ/mol)
C-C	methyl radical ([CH3]) + C[CH]c1cnc(N)cn1	319.4
C-H	C[C](C)c1cnc(N)cn1 + hydrogen atom ([H])	360.6
N-H	CC(C)c1cnc([NH])cn1 + hydrogen atom ([H])	392.3
C-C	isopropyl radical (C[CH]C) + Nc1cn[c]cn1	416.8
C-H	[CH2]C(C)c1cnc(N)cn1 + hydrogen atom ([H])	428.6
C-N	CC(C)c1cn[c]cn1 + amino radical ([NH2])	437.7
C-H	CC(C)c1cnc(N)[c]n1 + hydrogen atom ([H])	440.2
C-H	CC(C)c1[c]nc(N)cn1 + hydrogen atom ([H])	449.5